A relaxed molecule: calculated positions (Å); atoms in the order of the SMILES, hydrogens last

# C=C(C)C[C@@H](O)[S@](C)=O

21
C=C(C)C[C@@H](O)[S@](C)=O
C -0.154 -0.793 -2.203
C 0.655 -0.200 -1.323
C 2.068 -0.658 -1.108
C 0.192 0.985 -0.517
C 0.343 0.808 0.979
O -0.225 1.888 1.650
S -0.427 -0.722 1.670
C -2.080 -0.499 1.015
O -0.510 -0.353 3.119
H -1.167 -0.447 -2.359
H 0.183 -1.629 -2.799
H 2.334 -1.444 -1.812
H 2.210 -1.049 -0.099
H 2.767 0.171 -1.233
H -0.848 1.220 -0.742
H 0.783 1.865 -0.786
H 1.395 0.677 1.258
H -0.327 1.593 2.572
H -2.388 0.532 1.173
H -2.092 -0.772 -0.037
H -2.712 -1.176 1.586

C5 [C@@H]: H17, O6, S7 clockwise seen from C4